# Vibrations (computed, gas phase, harmonic)

## C#CCC=C=Cc1ccc(OC)cc1, C13H12O

Harmonic vibrations (cm^-1): 24, 30, 60, 89, 109, 144, 179, 227, 238, 276, 318, 332, 367, 393, 426, 467, 506, 527, 554, 610, 645, 648, 654, 718, 763, 766, 823, 848, 851, 891, 920, 948, 956, 984, 1028, 1033, 1082, 1125, 1134, 1183, 1194, 1213, 1220, 1226, 1278, 1295, 1320, 1338, 1354, 1438, 1473, 1476, 1481, 1506, 1518, 1555, 1628, 1661, 2015, 2175, 3021, 3045, 3089, 3099, 3143, 3147, 3158, 3175, 3180, 3206, 3220, 3464
Zero-point energy: 130.4 kcal/mol
Entropy at 298.15 K (vibrations below 60 cm^-1 counted as 60): 489.3 J/(mol K)
Rotational constants (GHz): 1.639, 0.266, 0.233

## C#CCC=C=Cc1ccco1, C10H8O

Harmonic vibrations (cm^-1): 35, 52, 62, 99, 175, 212, 310, 325, 346, 455, 512, 553, 605, 645, 655, 664, 744, 753, 756, 816, 877, 885, 899, 916, 947, 957, 1031, 1032, 1103, 1130, 1186, 1220, 1230, 1294, 1297, 1331, 1423, 1435, 1475, 1548, 1633, 2020, 2176, 3046, 3102, 3152, 3166, 3259, 3270, 3294, 3465
Zero-point energy: 90.9 kcal/mol
Entropy at 298.15 K (vibrations below 60 cm^-1 counted as 60): 427.3 J/(mol K)
Rotational constants (GHz): 4.754, 0.400, 0.379

## C#CCCC=C=C, C7H8

Harmonic vibrations (cm^-1): 65, 99, 134, 172, 321, 333, 339, 483, 519, 643, 647, 656, 770, 868, 887, 895, 975, 1022, 1044, 1066, 1145, 1201, 1283, 1319, 1362, 1398, 1478, 1486, 1496, 2020, 2176, 3040, 3053, 3073, 3098, 3138, 3149, 3222, 3465
Zero-point energy: 76.5 kcal/mol
Entropy at 298.15 K (vibrations below 60 cm^-1 counted as 60): 367.8 J/(mol K)
Rotational constants (GHz): 7.803, 1.181, 1.046